**Conformers (calculated, gas phase, atoms numbered as in the SMILES, hydrogens last, ±0.1 kcal/mol)**

**CC(C)(C)[C@@H]1C(=O)N[C@@H]1CC#N**

conformer: shape, ΔE (kcal/mol)
1: C1-C2-C5-C6 165°; N8-C9-C10-C11 63°, 0.00
2: C1-C2-C5-C6 41°; N8-C9-C10-C11 170°, 0.94
3: C1-C2-C5-C6 52°; N8-C9-C10-C11 -28°, 2.92
4: C1-C2-C5-C6 33°; N8-C9-C10-C11 -43°, 3.64

**CC(C)(C)[C@@H]1C(=O)N[C@H]1CC#N**

1: C1-C2-C5-C6 166°; N8-C9-C10-C11 -67°, 0.00
2: C1-C2-C5-C6 -74°; N8-C9-C10-C11 174°, 0.33
3: C1-C2-C5-C6 45°; N8-C9-C10-C11 55°, 1.00

**C=CCCC(OC)(OC)C(N)=O**

1: C1-C2-C3-C4 118°; C2-C3-C4-C5 -180°; C3-C4-C5-O6 63°; C4-C5-O6-C7 -176°; C4-C5-O8-C9 -59°, 0.00
2: C1-C2-C3-C4 113°; C2-C3-C4-C5 65°; C3-C4-C5-O6 164°; C4-C5-O6-C7 59°; C4-C5-O8-C9 178°, 0.69
3: C1-C2-C3-C4 -121°; C2-C3-C4-C5 179°; C3-C4-C5-O6 -94°; C4-C5-O6-C7 58°; C4-C5-O8-C9 171°, 1.61
4: C1-C2-C3-C4 122°; C2-C3-C4-C5 -65°; C3-C4-C5-O6 -165°; C4-C5-O6-C7 -52°; C4-C5-O8-C9 -64°, 1.72
5: C1-C2-C3-C4 116°; C2-C3-C4-C5 173°; C3-C4-C5-O6 30°; C4-C5-O6-C7 172°; C4-C5-O8-C9 59°, 1.95

**Cn1ccc2c1CN[C@@H](SCN)[C@@H]2[C@H](N)C(C)(C)C**

1: N8-C9-S10-C11 -74°; C9-S10-C11-N12 69°; S10-C11-N12-H31 179°; C9-C13-C14-N15 -72°; C13-C14-N15-H35 52°; hydrogen bond N15-H···N8 2.26 Å, 0.00
2: N8-C9-S10-C11 -64°; C9-S10-C11-N12 79°; S10-C11-N12-H31 62°; C9-C13-C14-N15 -87°; C13-C14-N15-H35 -65°, 0.35
3: N8-C9-S10-C11 -58°; C9-S10-C11-N12 -64°; S10-C11-N12-H31 70°; C9-C13-C14-N15 79°; C13-C14-N15-H35 60°, 3.01
4: N8-C9-S10-C11 -162°; C9-S10-C11-N12 164°; S10-C11-N12-H31 63°; C9-C13-C14-N15 -73°; C13-C14-N15-H35 52°; hydrogen bond N15-H···N8 2.29 Å, 3.27
5: N8-C9-S10-C11 168°; C9-S10-C11-N12 -97°; S10-C11-N12-H31 47°; C9-C13-C14-N15 -72°; C13-C14-N15-H35 52°; hydrogen bond N15-H···N8 2.27 Å, 4.32

**Cn1ccc2c1CN[C@@H](SCN)[C@H]2[C@@H](N)C(C)(C)C**

1: N8-C9-S10-C11 -62°; C9-S10-C11-N12 80°; S10-C11-N12-H31 -53°; C9-C13-C14-N15 67°; C13-C14-N15-H35 -176°; hydrogen bond N8-H···N15 2.14 Å; hydrogen bond N12-H···N8 2.30 Å, 0.00
2: N8-C9-S10-C11 -81°; C9-S10-C11-N12 65°; S10-C11-N12-H31 -178°; C9-C13-C14-N15 108°; C13-C14-N15-H35 -35°, 2.97
3: N8-C9-S10-C11 -75°; C9-S10-C11-N12 72°; S10-C11-N12-H31 63°; C9-C13-C14-N15 71°; C13-C14-N15-H35 -53°; hydrogen bond N8-H···N12 2.20 Å; hydrogen bond N15-H···N8 2.26 Å, 3.48
4: N8-C9-S10-C11 -51°; C9-S10-C11-N12 -57°; S10-C11-N12-H31 70°; C9-C13-C14-N15 105°; C13-C14-N15-H35 -147°, 3.78
5: N8-C9-S10-C11 -64°; C9-S10-C11-N12 79°; S10-C11-N12-H31 61°; C9-C13-C14-N15 95°; C13-C14-N15-H35 -172°, 5.25

**Cn1ccc2c1CN[C@@H](SCN)[C@H]2[C@H](N)C(C)(C)C**

1: N8-C9-S10-C11 -65°; C9-S10-C11-N12 80°; S10-C11-N12-H31 -70°; C9-C13-C14-N15 70°; C13-C14-N15-H35 -63°, 0.00
2: N8-C9-S10-C11 -88°; C9-S10-C11-N12 66°; S10-C11-N12-H31 47°; C9-C13-C14-N15 71°; C13-C14-N15-H35 58°, 0.36
3: N8-C9-S10-C11 -68°; C9-S10-C11-N12 77°; S10-C11-N12-H31 -54°; C9-C13-C14-N15 73°; C13-C14-N15-H35 167°, 1.03
4: N8-C9-S10-C11 -74°; C9-S10-C11-N12 73°; S10-C11-N12-H31 -179°; C9-C13-C14-N15 4°; C13-C14-N15-H35 -72°; hydrogen bond N8-H···N12 2.22 Å; hydrogen bond N15-H···N8 2.27 Å, 1.59
5: N8-C9-S10-C11 -77°; C9-S10-C11-N12 71°; S10-C11-N12-H31 -178°; C9-C13-C14-N15 -165°; C13-C14-N15-H35 -69°; hydrogen bond N8-H···N12 2.23 Å, 4.61